Reaction thermochemistry (computed, gas phase, 298.15 K, ±0.8 kcal/mol)

{"reaction": "CC(C)(C)C1CCCC(C#N)C1 + ClCl = CC(C)(C)C1CCCC(Cl)(C#N)C1 + Cl", "reaction_enthalpy_kcal_per_mol": -27.9}
{"reaction": "NC(=O)c1coc(Cc2ccccc2)n1 + ClCl = NC(=O)c1coc(C(Cl)c2ccccc2)n1 + Cl", "reaction_enthalpy_kcal_per_mol": -25.3}